Geometry, computed (isolated molecules, Å, at the energy minimum):

25
C9H14F2
H 3.813 0.626 -0.725
H 0.475 -1.078 1.270
C 2.072 -1.269 -1.526
C -0.242 -0.831 0.486
H -1.508 -0.331 2.189
C 0.041 1.536 0.335
C -2.773 -0.786 0.594
H 1.782 -2.141 -0.938
H -0.480 -1.750 -0.044
H 1.486 -1.298 -2.447
H -0.213 0.257 -1.356
C 1.804 0.003 -0.774
C 2.790 0.844 -0.453
H -2.073 1.554 -0.063
C 0.364 0.253 -0.423
H 3.125 -1.362 -1.782
H 2.606 1.767 0.077
F -2.862 -2.096 0.956
C -1.496 -0.181 1.110
H 0.688 1.610 1.213
F -2.801 -0.759 -0.770
C -1.407 1.324 0.771
H -1.698 1.954 1.610
H -3.671 -0.281 0.950
H 0.179 2.436 -0.261

Structure: C=C(C)[C@@H]1CC[C@@H](C(F)F)C1